Enthalpies of isomers, computed (gas phase, 298.15 K)

C14H16O (±3 kJ/mol)

isomer	enthalpy above the lowest of these (kJ/mol)
CC(C)c1ccc2cc(C3CC3)oc2c1	70
CC(C)c1cc2ccc(C3CC3)cc2o1	69
C=Cc1ccc2cc(C(C)(C)C)oc2c1	26
CC(C)(C)c1ccc(-c2ccccc2)o1	0

C10H11NO3 (±1 kJ/mol)

isomer	enthalpy above the lowest of these (kJ/mol)
Cc1ccc(/C=C(/O)C[N+](=O)[O-])cc1	8
Cc1ccc(/C=C(\O)C[N+](=O)[O-])cc1	0